**Computed conformers (gas phase, atoms numbered as in the SMILES, hydrogens last, ±0.004 eV)**

CC(C)[C@@H]1C[C@](C)(O)[C@H]1C#N:

conformer: shape | energy above the lowest (eV)
1: C1-C2-C4-C5 170°; C5-C6-O8-H25 171° | 0.000
2: C1-C2-C4-C5 170°; C5-C6-O8-H25 -44° | 0.033
3: C1-C2-C4-C5 55°; C5-C6-O8-H25 171° | 0.067

CC(C)[C@@H]1C[C@@H](/C=N/O)[C@@H](O[C@H]2CCSC2)[C@@H]1S(C)(=O)=O:

1: C1-C2-C4-C5 -50°; C5-C6-C7-N8 -8°; C7-N8-O9-H34 180°; C6-C10-O11-C12 -142°; C10-O11-C12-C13 -171° | 0.000
2: C1-C2-C4-C5 -172°; C5-C6-C7-N8 -126°; C7-N8-O9-H34 -179°; C6-C10-O11-C12 -167°; C10-O11-C12-C13 121° | 0.100
3: C1-C2-C4-C5 -51°; C5-C6-C7-N8 -127°; C7-N8-O9-H34 -179°; C6-C10-O11-C12 -101°; C10-O11-C12-C13 164° | 0.103
4: C1-C2-C4-C5 -56°; C5-C6-C7-N8 -7°; C7-N8-O9-H34 179°; C6-C10-O11-C12 -143°; C10-O11-C12-C13 168° | 0.159

CC(C)[C@@H]1C[C@@H](/C=N/O)[C@H](O[C@H]2CCSC2)[C@H]1S(C)(=O)=O:

1: C1-C2-C4-C5 -70°; C5-C6-C7-N8 124°; C7-N8-O9-H34 -175°; C6-C10-O11-C12 171°; C10-O11-C12-C13 173° | 0.000
2: C1-C2-C4-C5 -52°; C5-C6-C7-N8 -2°; C7-N8-O9-H34 180°; C6-C10-O11-C12 166°; C10-O11-C12-C13 175° | 0.005
3: C1-C2-C4-C5 -58°; C5-C6-C7-N8 102°; C7-N8-O9-H34 177°; C6-C10-O11-C12 80°; C10-O11-C12-C13 147° | 0.030
4: C1-C2-C4-C5 -174°; C5-C6-C7-N8 -8°; C7-N8-O9-H34 -179°; C6-C10-O11-C12 159°; C10-O11-C12-C13 97° | 0.061
5: C1-C2-C4-C5 57°; C5-C6-C7-N8 109°; C7-N8-O9-H34 -179°; C6-C10-O11-C12 75°; C10-O11-C12-C13 146° | 0.066